Bond lengths and angles of CC(C)(C)c1ccc(Cc2ccccc2)cn1 (calculated, isolated molecules, atoms numbered as in the SMILES, hydrogens last)

| bond | length (Å) |
| --- | --- |
| C1-C2 | 1.531 |
| C2-C3 | 1.525 |
| C2-C4 | 1.531 |
| C2-C5 | 1.522 |
| C5:C6 | 1.396 |
| C6:C7 | 1.387 |
| C7:C8 | 1.391 |
| C8-C9 | 1.507 |
| C9-C10 | 1.509 |
| C10:C11 | 1.396 |
| C11:C12 | 1.388 |
| C12:C13 | 1.393 |
| C13:C14 | 1.388 |
| C14:C15 | 1.393 |
| C8:C16 | 1.391 |
| C16:N17 | 1.333 |
| N17:C5 | 1.339 |
| C15:C10 | 1.392 |

| angle | value (degrees) |
| --- | --- |
| C1-C2-C3 | 109.1 |
| C1-C2-C4 | 109.2 |
| C1-C2-C5 | 108.6 |
| C3-C2-C4 | 109.1 |
| C3-C2-C5 | 112.3 |
| C4-C2-C5 | 108.5 |
| C2-C5-C6 | 123.4 |
| C2-C5-N17 | 115.4 |
| C6-C5-N17 | 121.2 |
| C5-C6-C7 | 119.5 |
| C6-C7-C8 | 119.6 |
| C7-C8-C9 | 121.9 |
| C7-C8-C16 | 116.6 |
| C9-C8-C16 | 121.5 |